**Conformers (computed, isolated molecules, atoms numbered as in the SMILES, hydrogens last, machine-learned potential, ±0.4 kJ/mol)**

CC(=O)CC[C@](O)(C#N)OC(F)(F)F

conformer: shape, ΔE (kJ/mol)
- 1: C1-C2-C4-C5 -166°; C2-C4-C5-C6 -84°; C4-C5-C6-O7 54°; C5-C6-O7-H22 22°; C5-C6-O10-C11 -166°; hydrogen bond O7-H···O3 1.84 Å, 0.0
- 2: C1-C2-C4-C5 -177°; C2-C4-C5-C6 -178°; C4-C5-C6-O7 180°; C5-C6-O7-H22 -174°; C5-C6-O10-C11 165°, 13.0
- 3: C1-C2-C4-C5 178°; C2-C4-C5-C6 179°; C4-C5-C6-O7 178°; C5-C6-O7-H22 46°; C5-C6-O10-C11 -166°, 15.8
- 4: C1-C2-C4-C5 145°; C2-C4-C5-C6 -84°; C4-C5-C6-O7 54°; C5-C6-O7-H22 -175°; C5-C6-O10-C11 165°, 17.4

CC(=O)CC[C@](O)([SiH3])C#N

- 1: C1-C2-C4-C5 171°; C2-C4-C5-C6 65°; C4-C5-C6-O7 -87°; C5-C6-O7-H18 44°; hydrogen bond O7-H···O3 1.80 Å, 0.0
- 2: C1-C2-C4-C5 -171°; C2-C4-C5-C6 -84°; C4-C5-C6-O7 47°; C5-C6-O7-H18 36°; hydrogen bond O7-H···O3 1.96 Å, 8.6
- 3: C1-C2-C4-C5 -93°; C2-C4-C5-C6 -49°; C4-C5-C6-O7 -42°; C5-C6-O7-H18 69°; hydrogen bond O7-H···O3 1.93 Å, 9.2
- 4: C1-C2-C4-C5 177°; C2-C4-C5-C6 -72°; C4-C5-C6-O7 -163°; C5-C6-O7-H18 -173°, 11.5
- 5: C1-C2-C4-C5 -178°; C2-C4-C5-C6 -180°; C4-C5-C6-O7 -60°; C5-C6-O7-H18 177°, 12.9

CC(=O)N[C@](O)(C#N)CCl

- 1: C1-C2-N4-C5 170°; C2-N4-C5-O6 53°; N4-C5-O6-H15 -52°; N4-C5-C9-Cl10 56°; hydrogen bond O6-H···O3 1.90 Å, 0.0
- 2: C1-C2-N4-C5 -173°; C2-N4-C5-O6 51°; N4-C5-O6-H15 -57°; N4-C5-C9-Cl10 -55°; hydrogen bond O6-H···O3 2.02 Å, 4.3
- 3: C1-C2-N4-C5 -171°; C2-N4-C5-O6 176°; N4-C5-O6-H15 82°; N4-C5-C9-Cl10 -65°, 15.1
- 4: C1-C2-N4-C5 172°; C2-N4-C5-O6 53°; N4-C5-O6-H15 -55°; N4-C5-C9-Cl10 176°; hydrogen bond O6-H···O3 1.94 Å, 15.5
- 5: C1-C2-N4-C5 -171°; C2-N4-C5-O6 174°; N4-C5-O6-H15 171°; N4-C5-C9-Cl10 -172°, 15.6

CC(=O)N[C@](O)(C#N)C[S@](C)=O

- 1: C1-C2-N4-C5 177°; C2-N4-C5-O6 52°; N4-C5-O6-H17 -54°; N4-C5-C9-S10 41°; C5-C9-S10-C11 58°; hydrogen bond N4-H···O12 1.86 Å; hydrogen bond O6-H···O3 1.94 Å, 0.0
- 2: C1-C2-N4-C5 -173°; C2-N4-C5-O6 176°; N4-C5-O6-H17 162°; N4-C5-C9-S10 179°; C5-C9-S10-C11 164°; hydrogen bond O6-H···O12 1.81 Å, 12.7
- 3: C1-C2-N4-C5 -164°; C2-N4-C5-O6 177°; N4-C5-O6-H17 81°; N4-C5-C9-S10 -66°; C5-C9-S10-C11 80°; hydrogen bond O6-H···O12 1.76 Å, 14.0
- 4: C1-C2-N4-C5 -166°; C2-N4-C5-O6 -48°; N4-C5-O6-H17 44°; N4-C5-C9-S10 58°; C5-C9-S10-C11 90°; hydrogen bond N4-H···O12 2.04 Å; hydrogen bond O6-H···O3 1.80 Å, 17.5

CC(=O)N[C@](O)(C#N)C[S@@](C)=O

- 1: C1-C2-N4-C5 172°; C2-N4-C5-O6 53°; N4-C5-O6-H17 -52°; N4-C5-C9-S10 60°; C5-C9-S10-C11 -175°; hydrogen bond N4-H···O12 1.95 Å; hydrogen bond O6-H···O3 1.90 Å, 0.0
- 2: C1-C2-N4-C5 -180°; C2-N4-C5-O6 52°; N4-C5-O6-H17 -56°; N4-C5-C9-S10 -44°; C5-C9-S10-C11 -56°; hydrogen bond N4-H···O12 1.87 Å; hydrogen bond O6-H···O3 1.97 Å, 0.7
- 3: C1-C2-N4-C5 -179°; C2-N4-C5-O6 52°; N4-C5-O6-H17 -56°; N4-C5-C9-S10 -43°; C5-C9-S10-C11 -55°; hydrogen bond N4-H···O12 1.87 Å; hydrogen bond O6-H···O3 1.96 Å, 0.8
- 4: C1-C2-N4-C5 -173°; C2-N4-C5-O6 -180°; N4-C5-O6-H17 80°; N4-C5-C9-S10 -52°; C5-C9-S10-C11 -165°; hydrogen bond O6-H···O12 1.82 Å, 9.3
- 5: C1-C2-N4-C5 -172°; C2-N4-C5-O6 175°; N4-C5-O6-H17 169°; N4-C5-C9-S10 -172°; C5-C9-S10-C11 -85°; hydrogen bond O6-H···O12 1.76 Å, 13.1

CC(=O)N[C@](O)(C#N)C[N+](=O)[O-]

- 1: C1-C2-N4-C5 170°; C2-N4-C5-O6 53°; N4-C5-O6-H17 -52°; N4-C5-C9-N10 65°; C5-C9-N10-O11 122°; hydrogen bond N4-H···O12 2.07 Å; hydrogen bond O6-H···O3 1.88 Å, 0.0
- 2: C1-C2-N4-C5 -170°; C2-N4-C5-O6 173°; N4-C5-O6-H17 82°; N4-C5-C9-N10 -55°; C5-C9-N10-O11 128°; hydrogen bond O6-H···O12 1.90 Å, 9.1
- 3: C1-C2-N4-C5 -167°; C2-N4-C5-O6 -57°; N4-C5-O6-H17 50°; N4-C5-C9-N10 56°; C5-C9-N10-O11 -78°; hydrogen bond O6-H···O3 1.93 Å, 9.5
- 4: C1-C2-N4-C5 -168°; C2-N4-C5-O6 172°; N4-C5-O6-H17 172°; N4-C5-C9-N10 179°; C5-C9-N10-O11 -149°; hydrogen bond O6-H···O12 1.95 Å, 11.5
- 5: C1-C2-N4-C5 162°; C2-N4-C5-O6 -67°; N4-C5-O6-H17 172°; N4-C5-C9-N10 170°; C5-C9-N10-O11 -146°; hydrogen bond O6-H···O12 1.97 Å, 15.5